Calculated bond lengths and angles of CO[C@@H]1CC[C@]2(C)OC[C@@H](OCS(C)(=O)=O)[C@H]2C1 (isolated molecules, atoms numbered as in the SMILES, hydrogens last)

bond,length (Å)
C1-O2,1.411
O2-C3,1.420
C3-C4,1.527
C4-C5,1.537
C5-C6,1.517
C6-C7,1.527
C6-O8,1.432
O8-C9,1.430
C9-C10,1.546
C10-O11,1.440
O11-C12,1.388
C12-S13,1.800
S13-C14,1.765
S13=O15,1.434
S13=O16,1.437
C10-C17,1.514
C17-C18,1.512
C18-C3,1.537
C17-C6,1.526

angle,value (degrees)
C1-O2-C3,113.8
O2-C3-C4,106.2
O2-C3-C18,111.6
C4-C3-C18,112.2
C3-C4-C5,114.0
C4-C5-C6,109.5
C5-C6-C7,111.4
C5-C6-O8,111.7
C5-C6-C17,107.9
C7-C6-O8,108.6
C7-C6-C17,115.4
O8-C6-C17,101.4
C6-O8-C9,107.2
O8-C9-C10,107.8